Enthalpies of isomers, computed (isolated molecules, 298.15 K, machine-learned potential, ±0.3 kcal/mol):

C11H14O

isomer: ΔH relative to the lowest isomer listed (kcal/mol)
- Cc1cccc(/C=C/CCO)c1: 0.0
- Cc1cccc(/C=C\CCO)c1: 2.5

C7H15NOSSi

- CSCC(=O)/N=C/[Si](C)(C)C: 0.0
- CSCC(=O)/N=C\[Si](C)(C)C: 1.1

C15H29N3

- C1CNCC[C@@H](CCN2CC[C@H]3CCCN[C@H]32)C1: 0.0
- C1CNCC[C@@H](CCN2CC[C@@H]3CCCN[C@@H]32)C1: 1.2
- C1CNCC[C@@H](CCN2CC[C@H]3CCCN[C@@H]32)C1: 1.9
- C1CNCC[C@@H](CCN2CC[C@@H]3CCCN[C@H]32)C1: 3.1

C15H18N4O5

- O=C/C=C/c1c(O)ncc2c1CC[C@@](NO)(NC(=O)C/C=N\O)C2: 0.0
- O=C/C=C\c1c(O)ncc2c1CC[C@@](NO)(NC(=O)C/C=N/O)C2: 1.0
- O=C/C=C\c1c(O)ncc2c1CC[C@@](NO)(NC(=O)C/C=N\O)C2: 1.3
- O=C/C=C/c1c(O)ncc2c1CC[C@@](NO)(NC(=O)C/C=N/O)C2: 2.0

C16H16BrN3O

- Brc1ncnc(/C=N/C2CCC2)c1COc1ccccc1: 0.0
- Brc1ncnc(/C=N\C2CCC2)c1COc1ccccc1: 4.3

C12H18N6O2

- C=Cn1cnnc1[C@@H](N[C@@H]1CCN[C@@H]2N[C@@H]21)C(=O)OC: 0.0
- C=Cn1cnnc1[C@@H](N[C@@H]1CCN[C@H]2N[C@H]21)C(=O)OC: 3.7

C9H9FN2O2

- C/N=C(/CF)c1ccc([N+](=O)[O-])cc1: 0.0
- C/N=C(\CF)c1ccc([N+](=O)[O-])cc1: 0.6

C18H17NO3

- Cc1cc(C)c(C(=O)O/C=C\c2ccccc2)cc1/C=N/O: 0.0
- Cc1cc(C)c(C(=O)O/C=C/c2ccccc2)cc1/C=N/O: 0.6
- Cc1cc(C)c(C(=O)O/C=C\c2ccccc2)cc1/C=N\O: 1.5
- Cc1cc(C)c(C(=O)O/C=C/c2ccccc2)cc1/C=N\O: 3.0